Reaction thermochemistry, computed (gas phase, 298.15 K, ±4 kJ/mol)

reaction: type; ΔH (kJ/mol); ΔG (kJ/mol)
- CC(C)C(=O)C=CC(O)c1ccccc1 + hydrogen bromide, Br = CC(C)C(=O)CC(Br)C(O)c1ccccc1: addition of hydrogen bromide to the C=C bond; -78; -30
- CC(C)C(=O)C=CC(O)c1ccccc1 + water, O = CC(C)C(=O)C(O)CC(O)c1ccccc1: addition of water to the C=C bond; -53; -1
- c1cc2c(cn1)NCC1CCCCCC1C2 + nitric acid, O[N+](=O)[O-] = O=[N+]([O-])c1cc2c(cn1)NCC1CCCCCC1C2 + water, O: nitration of the aromatic ring with nitric acid; -133; -127
- c1cc2c(cn1)NCC1CCCCCC1C2 + chlorine, ClCl = Clc1cc2c(cn1)NCC1CCCCCC1C2 + hydrogen chloride, Cl: chlorination of the aromatic ring; -132; -130
- CS(=O)(=O)COC(=O)c1cccc(CO)c1 + water, O = CS(=O)(=O)CO + O=C(O)c1cccc(CO)c1: hydrolysis of the C(=O)-O bond; -1; -10
- CS(=O)(=O)COC(=O)c1cccc(CO)c1 + chlorine, ClCl = O=C(OCS(=O)(=O)CCl)c1cccc(CO)c1 + hydrogen chloride, Cl: chlorination of a saturated carbon; -94; -90